# Reaction enthalpies from bond strengths, calculated (isolated molecules, 298.15 K, bond dissociation enthalpies in kcal/mol, machine-learned potential, ±0.5 kcal/mol)

C#Cc1ccc(C2CC2)nc1 + N → C#CN + c1ccc(C2CC2)nc1: ΔH 15.1 kcal/mol
  broken: C-C in C#Cc1ccc(C2CC2)nc1 140.7, N-H in N 107.2
  formed: C-N in C#CN 120.8, C-H in c1ccc(C2CC2)nc1 112.0